## Vibrations (computed, gas phase, harmonic)

### CC(C)COCF, C5H11FO

Frequencies (harmonic, cm-1): 41, 86, 151, 207, 221, 255, 313, 383, 432, 443, 603, 853, 922, 936, 964, 991, 1011, 1027, 1153, 1190, 1200, 1219, 1221, 1287, 1311, 1341, 1381, 1408, 1420, 1433, 1453, 1496, 1498, 1511, 1519, 1522, 1536, 2999, 3030, 3031, 3032, 3036, 3060, 3101, 3106, 3118, 3134, 3143
Zero-point energy: 99.7 kcal/mol
Entropy at 298.15 K (vibrations below 60 cm^-1 counted as 60): 378.0 J/(mol K)
Rotational constants (GHz): 5.471, 1.222, 1.150

### NCc1ccc(O)nn1, C5H7N3O

Frequencies (harmonic, cm-1): 47, 118, 216, 253, 329, 379, 432, 445, 495, 550, 599, 654, 756, 782, 851, 858, 873, 990, 1004, 1053, 1072, 1117, 1172, 1200, 1212, 1281, 1301, 1342, 1420, 1436, 1500, 1512, 1625, 1645, 1663, 3034, 3077, 3210, 3224, 3505, 3594, 3771
Zero-point energy: 79.5 kcal/mol
Entropy at 298.15 K (vibrations below 60 cm^-1 counted as 60): 368.3 J/(mol K)
Rotational constants (GHz): 4.880, 1.013, 0.871

### C=C(C)C1=CCC[C@@H]1CCO, C10H16O

Frequencies (harmonic, cm-1): 47, 77, 93, 144, 163, 207, 214, 220, 257, 280, 336, 404, 433, 454, 524, 578, 617, 672, 739, 787, 837, 853, 900, 908, 923, 935, 959, 980, 1002, 1025, 1035, 1069, 1087, 1098, 1112, 1128, 1160, 1220, 1227, 1254, 1282, 1296, 1308, 1326, 1344, 1361, 1392, 1397, 1422, 1449, 1452, 1480, 1488, 1489, 1505, 1506, 1527, 1642, 1681, 3004, 3016, 3031, 3034, 3047, 3050, 3076, 3077, 3090, 3096, 3101, 3128, 3147, 3196, 3237, 3860
Zero-point energy: 150.8 kcal/mol
Entropy at 298.15 K (vibrations below 60 cm^-1 counted as 60): 444.8 J/(mol K)
Rotational constants (GHz): 1.411, 0.853, 0.581

### CN(C)[C@@H]1C[C@@H](/C=C\C(F)(F)F)NCCO1, C10H17F3N2O

Frequencies (harmonic, cm-1): 19, 34, 48, 71, 89, 115, 145, 179, 210, 249, 257, 263, 284, 315, 329, 363, 386, 420, 450, 463, 502, 527, 532, 579, 602, 607, 626, 724, 755, 793, 826, 845, 884, 901, 940, 957, 1007, 1013, 1070, 1080, 1087, 1093, 1117, 1123, 1136, 1159, 1174, 1177, 1190, 1195, 1210, 1241, 1272, 1292, 1299, 1303, 1314, 1338, 1364, 1386, 1400, 1412, 1416, 1429, 1442, 1450, 1474, 1478, 1491, 1492, 1501, 1506, 1508, 1513, 1528, 1720, 2974, 2982, 3001, 3005, 3034, 3036, 3052, 3077, 3079, 3089, 3092, 3114, 3121, 3142, 3149, 3213, 3526
Zero-point energy: 173.5 kcal/mol
Entropy at 298.15 K (vibrations below 60 cm^-1 counted as 60): 531.3 J/(mol K)
Rotational constants (GHz): 0.886, 0.286, 0.250

### CN(C)[C@@H]1C[C@H](/C=C/C(F)(F)F)NCCO1, C10H17F3N2O

Frequencies (harmonic, cm-1): 25, 49, 56, 92, 100, 118, 165, 184, 207, 227, 238, 257, 296, 313, 347, 359, 365, 410, 435, 463, 494, 522, 564, 570, 575, 599, 642, 719, 793, 806, 853, 871, 884, 926, 940, 953, 1004, 1032, 1044, 1066, 1072, 1079, 1094, 1118, 1133, 1165, 1173, 1176, 1186, 1204, 1234, 1254, 1277, 1288, 1295, 1306, 1315, 1337, 1348, 1355, 1379, 1381, 1398, 1402, 1413, 1440, 1470, 1480, 1483, 1496, 1503, 1507, 1512, 1513, 1522, 1736, 2934, 2940, 2952, 3024, 3033, 3036, 3040, 3084, 3086, 3094, 3094, 3096, 3143, 3158, 3173, 3214, 3496
Zero-point energy: 173.3 kcal/mol
Entropy at 298.15 K (vibrations below 60 cm^-1 counted as 60): 530.1 J/(mol K)
Rotational constants (GHz): 1.067, 0.211, 0.188

### CN(C)[C@@H]1C[C@H](/C=C\C(F)(F)F)NCCO1, C10H17F3N2O

Frequencies (harmonic, cm-1): 7, 43, 51, 74, 94, 125, 148, 178, 230, 242, 258, 271, 301, 329, 352, 360, 363, 403, 463, 467, 497, 523, 549, 558, 578, 620, 638, 722, 757, 802, 825, 844, 884, 925, 940, 968, 1007, 1034, 1062, 1068, 1073, 1090, 1109, 1118, 1129, 1166, 1174, 1179, 1191, 1195, 1232, 1251, 1260, 1280, 1298, 1306, 1308, 1316, 1358, 1364, 1380, 1396, 1415, 1420, 1440, 1450, 1469, 1482, 1495, 1496, 1504, 1510, 1513, 1514, 1523, 1720, 2938, 2940, 2951, 2979, 3026, 3044, 3051, 3075, 3092, 3094, 3099, 3106, 3142, 3157, 3158, 3212, 3513
Zero-point energy: 173.3 kcal/mol
Entropy at 298.15 K (vibrations below 60 cm^-1 counted as 60): 528.6 J/(mol K)
Rotational constants (GHz): 0.883, 0.280, 0.249